Computed forces (eV/Å, ±0.009) and positions (Å), distorted molecules. Atoms in the order of the SMILES, hydrogens last

C=C/C=N\CCO

Energy above the relaxed shape: 3.972 eV

16
forces, positions
C -11.403 -0.912 7.867 -2.395 0.012 1.958
C 13.531 -0.403 -2.723 -1.385 0.137 1.358
C -4.535 1.706 0.082 -1.278 -0.071 -0.046
N 3.916 0.082 -2.589 -0.285 -0.049 -0.742
C 0.853 -4.671 2.600 1.066 0.121 -0.234
C 5.515 10.976 3.282 1.998 -0.410 -1.294
O -5.071 -2.213 -1.717 2.039 0.688 -2.295
H -1.926 -0.185 -2.027 -3.332 -0.016 1.536
H 1.434 0.265 0.375 -2.681 -0.070 3.005
H -1.809 0.577 -1.447 -0.380 0.050 1.973
H 0.946 -0.639 0.649 -2.274 -0.012 -0.595
H -1.479 1.905 -1.906 1.396 -0.656 0.719
H 0.053 0.312 -0.475 1.296 1.103 0.151
H -3.259 -1.458 -0.697 3.195 -0.164 -0.880
H -0.952 -6.212 -2.417 1.952 -1.289 -1.653
H 4.185 0.872 1.145 0.987 0.581 -2.659

N#Cc1ccc([C@H]2CC[C@@H](C(F)(F)F)C2)cc1

Energy above the relaxed shape: 4.277 eV

29
forces, positions
N 1.178 0.374 0.059 -4.226 -4.230 -2.099
C -2.287 0.550 -0.281 -3.312 -3.557 -1.813
C -1.296 -4.523 -0.576 -2.370 -2.596 -1.278
C -1.432 1.409 -1.221 -2.442 -1.250 -1.438
C 2.952 6.400 2.205 -1.432 -0.537 -0.900
C -4.200 -6.595 -4.663 -0.361 -0.963 -0.048
C 1.550 -1.288 -1.565 0.753 -0.224 0.421
C 3.533 -0.218 2.256 1.455 0.562 -0.711
C 1.339 -1.487 0.764 2.308 1.576 0.153
C -2.516 -0.835 -0.707 1.466 1.901 1.361
C 3.789 3.111 0.288 0.831 3.225 1.223
F -0.822 -0.001 0.535 0.298 3.434 0.028
F -1.712 -0.372 -0.017 0.112 3.609 2.240
F -1.324 -1.971 -0.631 1.897 4.269 1.306
C 2.168 8.471 -8.055 0.285 0.748 1.372
C 1.727 0.942 2.890 -0.371 -2.460 -0.121
C 1.990 8.352 -0.168 -1.387 -3.321 -0.599
H 1.160 -1.359 0.641 -3.260 -0.675 -1.980
H -0.865 -3.349 -0.058 -1.360 0.710 -1.013
H 0.189 1.149 -0.091 1.391 -1.030 0.863
H -1.271 0.736 -1.013 0.807 1.058 -1.355
H -0.872 -0.203 -0.036 2.223 0.000 -1.270
H -0.422 -0.450 0.248 2.759 2.438 -0.368
H -0.823 0.560 -1.592 3.152 1.005 0.695
H 0.986 0.084 1.278 1.969 1.901 2.276
H 0.573 -1.837 0.821 -0.552 1.411 0.935
H -2.124 -3.343 9.139 0.125 0.407 2.202
H -0.957 0.487 -0.862 0.467 -2.944 0.478
H -0.212 -4.794 0.416 -1.277 -4.261 -0.353

C#CCC(=O)/C=C\NC(C)=O

Energy above the relaxed shape: 1.181 eV

20
forces, positions
C 7.364 -2.966 -1.888 3.715 1.278 -2.178
C -4.127 1.577 0.740 2.661 1.624 -1.876
C -4.408 3.866 2.639 1.376 2.067 -1.594
C 0.965 -0.407 -1.832 0.452 1.149 -0.729
O -0.828 0.512 0.020 -0.746 1.147 -0.958
C 0.888 -0.330 1.567 1.069 0.238 0.180
C 1.018 1.482 -1.709 0.349 -0.644 0.950
N 0.701 -2.417 2.484 -0.984 -0.763 0.783
C -1.285 1.173 -0.805 -1.624 -1.750 1.585
C 2.832 0.743 -1.779 -3.136 -1.788 1.289
O -0.228 0.262 -0.639 -1.048 -2.410 2.420
H -1.323 0.792 0.313 4.692 0.824 -2.425
H 1.391 -1.286 0.764 0.702 2.540 -2.405
H 0.574 -1.923 -1.569 1.369 3.028 -0.837
H -0.528 -0.084 -0.183 2.148 0.313 0.357
H -0.179 -0.333 0.296 0.854 -1.281 1.645
H -0.794 0.500 -0.740 -1.399 -0.110 0.162
H 0.079 -0.089 -0.631 -3.332 -2.353 0.397
H -1.865 -1.837 3.102 -3.562 -2.284 2.039
H -0.249 0.763 -0.146 -3.533 -0.805 1.199

OB(O)/C=C\C=C/c1ccc(C(F)(F)F)cc1

Energy above the relaxed shape: 7.867 eV

27
forces, positions
O 0.241 -0.037 0.067 -1.729 -0.233 -5.526
B 1.325 2.755 -5.654 -0.885 0.060 -4.456
O -1.382 -1.974 4.636 0.209 0.907 -4.787
C -3.470 -5.620 8.888 -1.172 -0.423 -3.175
C 3.392 4.125 -2.236 -0.602 -0.502 -1.917
C 0.862 -2.488 -2.530 0.674 0.410 -1.789
C -0.574 0.658 2.260 1.373 0.614 -0.687
C 31.764 -4.159 -9.185 0.771 0.342 0.752
C -31.353 5.046 9.932 -0.270 0.572 0.971
C 2.633 -1.082 1.349 -0.851 0.319 2.381
C 1.132 0.319 -7.320 0.022 -0.138 3.445
C -2.862 3.159 -0.774 -0.370 -0.484 4.772
F -0.952 1.083 1.436 -0.123 0.621 5.479
F 1.564 -4.308 2.164 0.389 -1.340 5.252
F 1.892 0.106 0.411 -1.726 -0.798 4.863
C 0.870 2.758 -2.460 1.427 -0.365 3.040
C -4.323 -2.814 6.262 1.896 0.083 1.627
H 0.707 0.452 0.324 -2.486 -0.824 -5.396
H -0.004 0.806 -4.357 0.173 1.031 -5.672
H 1.106 1.514 -1.951 -2.071 -1.167 -2.926
H -0.419 -0.122 -0.481 -0.901 -1.020 -1.013
H -2.267 -0.003 1.668 1.358 0.547 -2.750
H -0.678 -0.559 0.205 2.346 1.143 -0.739
H 1.032 -0.133 -0.146 -1.115 0.899 0.338
H -0.165 0.502 -0.777 -1.888 0.322 2.698
H -0.737 -0.152 -0.954 2.192 -0.547 3.836
H 0.664 0.171 -0.777 2.911 -0.125 1.424

C=CC(=C)C1CCC1

Energy above the relaxed shape: 5.570 eV

20
forces, positions
C 2.322 -9.474 2.015 -0.576 2.586 0.804
C -2.991 0.530 -2.668 0.528 2.233 0.106
C 5.007 -4.907 -3.442 0.753 0.892 -0.307
C -4.760 -2.831 4.427 1.818 0.662 -1.404
C -0.789 8.430 1.844 0.190 -0.512 0.390
C -9.101 1.294 -10.177 0.555 -1.802 0.042
C 0.499 1.012 -3.098 -0.914 -2.297 0.429
C -1.026 2.150 2.521 -1.308 -0.833 0.146
H -1.889 6.889 1.533 -0.723 3.487 1.039
H -0.383 2.259 -1.254 -0.836 1.697 1.542
H 1.605 0.458 0.260 0.588 2.914 -0.747
H 0.965 2.010 -1.314 2.003 1.438 -2.042
H -0.398 1.925 0.715 2.046 -0.410 -1.757
H -0.136 -0.787 -0.601 0.353 -0.249 1.471
H 10.526 -7.126 7.191 1.144 -2.252 0.490
H 0.188 0.682 1.509 0.638 -2.024 -1.084
H -0.918 -1.048 0.903 -0.810 -2.388 1.480
H 0.591 0.135 1.695 -1.407 -3.015 -0.290
H -0.865 -0.712 0.676 -1.432 -0.499 -0.906
H 1.555 -0.888 -2.736 -2.066 -0.363 0.995

CN(C)/C=C\C=N/S

Energy above the relaxed shape: 3.630 eV

18
forces, positions
C 3.572 -5.036 2.729 0.408 -1.291 0.846
N -0.519 7.812 -1.457 1.160 -0.733 -0.160
C -0.554 0.987 -2.613 2.288 -1.261 -0.822
C -3.812 -6.868 5.212 0.733 0.624 -0.578
C 6.135 -2.655 0.139 -0.517 1.099 -0.295
C -4.363 -1.721 1.117 -1.546 0.695 0.445
N -3.433 0.244 1.656 -2.624 1.388 0.516
S 4.765 0.647 -1.401 -2.904 2.985 0.198
H -0.926 1.101 -0.202 0.128 -0.716 1.696
H -1.234 -0.081 0.404 -0.250 -2.028 0.426
H -1.469 1.360 -1.868 1.169 -2.027 1.538
H 2.214 -1.266 1.938 2.887 -1.700 -0.129
H 0.889 -0.274 -0.967 1.841 -2.057 -1.411
H -1.800 -1.753 1.438 2.924 -0.474 -1.462
H 3.506 2.519 -4.287 1.239 0.999 -1.302
H -1.098 5.506 -2.779 -0.643 1.914 -0.787
H 0.807 0.399 0.132 -1.803 -0.335 0.722
H -2.682 -0.921 0.806 -4.109 3.332 0.364